# Conformers (calculated, gas phase, atoms numbered as in the SMILES, hydrogens last, ±0.4 kJ/mol)

## C#CN1CCN(c2ccccc2)CC1

{"conformer": "1", "shape": "C5-N6-C7-C8 170°", "delta_e_kj_per_mol": 0.00}
{"conformer": "2", "shape": "C5-N6-C7-C8 175°", "delta_e_kj_per_mol": 20.04}
{"conformer": "3", "shape": "C5-N6-C7-C8 23°", "delta_e_kj_per_mol": 26.90}

## C[Si](C)(C)[C@@]1(CN)Cc2nncc(/C=N/c3cscn3)c2S1

{"conformer": "1", "shape": "C1-Si2-C5-C6 -161°; Si2-C5-C6-N7 -55°; C5-C6-N7-H34 -68°; C12-C13-C14-N15 176°; C14-N15-C16-C17 180°", "delta_e_kj_per_mol": 0.00}
{"conformer": "2", "shape": "C1-Si2-C5-C6 61°; Si2-C5-C6-N7 -177°; C5-C6-N7-H34 -67°; C12-C13-C14-N15 -176°; C14-N15-C16-C17 -179°", "delta_e_kj_per_mol": 4.54}
{"conformer": "3", "shape": "C1-Si2-C5-C6 42°; Si2-C5-C6-N7 54°; C5-C6-N7-H34 74°; C12-C13-C14-N15 176°; C14-N15-C16-C17 180°", "delta_e_kj_per_mol": 5.75}
{"conformer": "4", "shape": "C1-Si2-C5-C6 43°; Si2-C5-C6-N7 57°; C5-C6-N7-H34 67°; C12-C13-C14-N15 -176°; C14-N15-C16-C17 179°", "delta_e_kj_per_mol": 6.56}
{"conformer": "5", "shape": "C1-Si2-C5-C6 -58°; Si2-C5-C6-N7 -178°; C5-C6-N7-H34 -60°; C12-C13-C14-N15 3°; C14-N15-C16-C17 -180°", "delta_e_kj_per_mol": 10.76}

## CC(=O)C/C=C\C(C)C

{"conformer": "1", "shape": "C1-C2-C4-C5 73°; C2-C4-C5-C6 78°; C5-C6-C7-C8 126°", "delta_e_kj_per_mol": 0.00}
{"conformer": "2", "shape": "C1-C2-C4-C5 -73°; C2-C4-C5-C6 -79°; C5-C6-C7-C8 115°", "delta_e_kj_per_mol": 0.04}
{"conformer": "3", "shape": "C1-C2-C4-C5 -82°; C2-C4-C5-C6 107°; C5-C6-C7-C8 113°", "delta_e_kj_per_mol": 0.30}